Calculated enthalpies of homolysis (gas phase, 298.15 K, from a machine-learned potential, ±1.9 kJ/mol):

**CSC(C)=O**

| bond | radicals formed | enthalpy of homolysis (kJ/mol) |
| --- | --- | --- |
| C-S | C[S] + C[C]=O | 313 |
| C-S | [CH3] + CC(=O)[S] | 324 |
| C-C | CS[C]=O + [CH3] | 350 |
| C-H | [CH2]SC(C)=O + [H] | 400 |
| C-H | [CH2]C(=O)SC + [H] | 406 |

**CSCC(=O)C1CC1**

| bond | radicals formed | enthalpy of homolysis (kJ/mol) |
| --- | --- | --- |
| C-S | C[S] + [CH2]C(=O)C1CC1 | 283 |
| C-S | [CH3] + O=C(C[S])C1CC1 | 314 |
| C-C | [CH2]SC + O=[C]C1CC1 | 323 |
| C-H | CS[CH]C(=O)C1CC1 + [H] | 353 |
| C-H | [CH2]SCC(=O)C1CC1 + [H] | 395 |
| C-C | CSC[C]=O + [CH]1CC1 | 404 |
| C-H | CSCC(=O)[C]1CC1 + [H] | 440 |
| C-H | CSCC(=O)C1[CH]C1 + [H] | 458 |

**CSCC(=O)CC#N**

| bond | radicals formed | enthalpy of homolysis (kJ/mol) |
| --- | --- | --- |
| C-S | C[S] + [CH2]C(=O)CC#N | 280 |
| C-S | [CH3] + N#CCC(=O)C[S] | 315 |
| C-C | CSC[C]=O + [CH2]C#N | 316 |
| C-C | [CH2]SC + N#CC[C]=O | 331 |
| C-H | CS[CH]C(=O)CC#N + [H] | 347 |
| C-H | CSCC(=O)[CH]C#N + [H] | 373 |
| C-H | [CH2]SCC(=O)CC#N + [H] | 395 |
| C-C | [CH2]C(=O)CSC + [C]#N | 470 |